# Calculated reaction enthalpies from bond strengths (isolated molecules, 298.15 K, bond dissociation enthalpies in kcal/mol, machine-learned potential, ±0.5 kcal/mol)

C#CCCN=C(C)OC + ClCl (chlorine) → C#CCC(Cl)N=C(C)OC + Cl (hydrogen chloride); broken C-H in C#CCCN=C(C)OC 88.8, Cl-Cl in ClCl (chlorine) 57.8; formed C-Cl in C#CCC(Cl)N=C(C)OC 75.2, H-Cl in Cl (hydrogen chloride) 103.0; ΔH 146.6 - 178.2 = -31.6 kcal/mol

C#CCCC(O)O + C (methane) → C#CC (propyne) + CCC(O)O; broken C-C in C#CCCC(O)O 125.4, C-H in C (methane) 104.7; formed C-C in C#CC (propyne) 126.2, C-H in CCC(O)O 101.2; ΔH 230.1 - 227.4 = 2.7 kcal/mol